# Bonds broken and formed (calculated, gas phase, 298.15 K, bond dissociation enthalpies in kJ/mol, machine-learned potential, ±1.9 kJ/mol)

O=CC1CC1[SiH3] + chlorine, ClCl → O=CC1(Cl)CC1[SiH3] + hydrogen chloride, Cl: ΔH -115.9 kJ/mol
  broken: C-H in O=CC1CC1[SiH3] 432.3, Cl-Cl in chlorine, ClCl 242.0
  formed: C-Cl in O=CC1(Cl)CC1[SiH3] 359.1, H-Cl in hydrogen chloride, Cl 431.1